## Calculated proton affinities (isolated molecules, 298.15 K, ±0.5 kcal/mol)

### N=CC=CF

ion formed: atom; proton affinity (kcal/mol)
[NH2+]=CC=CF: N; 217.6

### N#Cc1cccc(OC(F)(F)F)c1

[NH+]#Cc1cccc(OC(F)(F)F)c1: N; 190.3
N#Cc1cccc([OH+]C(F)(F)F)c1: O; 156.3

### OB(O)C1C=CNC=C1

OB(O)C1C=C[NH2+]C=C1: N; 214.7
OB([OH2+])C1C=CNC=C1: O; 191.5

### C#CCC(CCl)CC=O

C#CCC(CCl)CC=[OH+]: O; 193.4

### COC(=O)CC(C=O)S(C)(=O)=O

COC(=[OH+])CC(C=O)S(C)(=O)=O: O; 207.8
COC(=O)CC(C=O)S(C)(=O)=[OH+]: O; 204.6
C[OH+]C(=O)CC(C=O)S(C)(=O)=O: O; 190.6

### CC(=O)c1cc2cccc(-c3ccccc3)c2[nH]1

CC(=[OH+])c1cc2cccc(-c3ccccc3)c2[nH]1: O; 214.7